## Computed conformers (isolated molecules, atoms numbered as in the SMILES, hydrogens last, ±0.1 kcal/mol)

### NC[C@@H]1CC[C@@H](F)[C@H](O)[C@@H](C(=O)O)CC1

conformer: shape | relative energy (kcal/mol)
1: H16-N1-C2-C3 71°; N1-C2-C3-C4 -169°; C6-C8-O9-H27 51°; C8-C10-C11-O12 47°; C10-C11-O13-H29 -177° | 0.00
2: H16-N1-C2-C3 -67°; N1-C2-C3-C4 -56°; C6-C8-O9-H27 41°; C8-C10-C11-O12 54°; C10-C11-O13-H29 -178° | 0.10
3: H16-N1-C2-C3 -69°; N1-C2-C3-C4 -57°; C6-C8-O9-H27 48°; C8-C10-C11-O12 135°; C10-C11-O13-H29 3°; hydrogen bond O13-H···O9 1.80 Å | 0.42
4: H16-N1-C2-C3 172°; N1-C2-C3-C4 -58°; C6-C8-O9-H27 51°; C8-C10-C11-O12 47°; C10-C11-O13-H29 -177° | 0.59
5: H16-N1-C2-C3 62°; N1-C2-C3-C4 -59°; C6-C8-O9-H27 42°; C8-C10-C11-O12 53°; C10-C11-O13-H29 -178° | 0.66

### NC[C@@H]1CC[C@@H](F)[C@H](O)[C@H](C(=O)O)CC1

1: H16-N1-C2-C3 -55°; N1-C2-C3-C4 -61°; C6-C8-O9-H27 168°; C8-C10-C11-O12 -25°; C10-C11-O13-H29 177°; hydrogen bond O9-H···O12 2.11 Å | 0.00
2: H16-N1-C2-C3 71°; N1-C2-C3-C4 -172°; C6-C8-O9-H27 61°; C8-C10-C11-O12 57°; C10-C11-O13-H29 179° | 0.78
3: H16-N1-C2-C3 172°; N1-C2-C3-C4 -166°; C6-C8-O9-H27 50°; C8-C10-C11-O12 -130°; C10-C11-O13-H29 -3°; hydrogen bond O13-H···O9 1.95 Å | 0.84
4: H16-N1-C2-C3 170°; N1-C2-C3-C4 -176°; C6-C8-O9-H27 171°; C8-C10-C11-O12 -8°; C10-C11-O13-H29 179°; hydrogen bond O9-H···O12 2.08 Å | 1.44
5: H16-N1-C2-C3 170°; N1-C2-C3-C4 -176°; C6-C8-O9-H27 57°; C8-C10-C11-O12 -127°; C10-C11-O13-H29 -180° | 1.52

### NC[C@@H]1CC[C@H](NC(=O)COC(=O)c2cnc3ccccc3n2)O1

1: H25-N1-C2-C3 -98°; N1-C2-C3-C4 52°; C5-C6-N7-C8 83°; C6-N7-C8-O9 3°; N7-C8-C10-O11 3°; hydrogen bond N7-H···N1 2.10 Å | 0.00
2: H25-N1-C2-C3 -159°; N1-C2-C3-C4 63°; C5-C6-N7-C8 153°; C6-N7-C8-O9 -14°; N7-C8-C10-O11 -147°; hydrogen bond N1-H···O13 2.20 Å; hydrogen bond N7-H···N1 2.18 Å | 1.94
3: H25-N1-C2-C3 -71°; N1-C2-C3-C4 52°; C5-C6-N7-C8 100°; C6-N7-C8-O9 9°; N7-C8-C10-O11 8°; hydrogen bond N7-H···N1 2.08 Å | 3.48
4: H25-N1-C2-C3 -73°; N1-C2-C3-C4 -66°; C5-C6-N7-C8 76°; C6-N7-C8-O9 -4°; N7-C8-C10-O11 0° | 3.62
5: H25-N1-C2-C3 -57°; N1-C2-C3-C4 176°; C5-C6-N7-C8 107°; C6-N7-C8-O9 -2°; N7-C8-C10-O11 63°; hydrogen bond N7-H···O13 2.05 Å | 6.64

### NC[C@@H]1CC[C@@H](NC(F)(F)F)CCC[C@H]1C=O

1: H18-N1-C2-C3 157°; N1-C2-C3-C4 83°; C5-C6-N7-C8 -62°; C6-N7-C8-F9 82°; C14-C15-C16-O17 123° | 0.00
2: H18-N1-C2-C3 -175°; N1-C2-C3-C4 -172°; C5-C6-N7-C8 -138°; C6-N7-C8-F9 179°; C14-C15-C16-O17 140° | 0.66
3: H18-N1-C2-C3 -73°; N1-C2-C3-C4 62°; C5-C6-N7-C8 -96°; C6-N7-C8-F9 -178°; C14-C15-C16-O17 118° | 0.67
4: H18-N1-C2-C3 -71°; N1-C2-C3-C4 71°; C5-C6-N7-C8 -165°; C6-N7-C8-F9 52°; C14-C15-C16-O17 23° | 1.25
5: H18-N1-C2-C3 -102°; N1-C2-C3-C4 -168°; C5-C6-N7-C8 -166°; C6-N7-C8-F9 -68°; C14-C15-C16-O17 -114° | 1.56

### NC[C@@H]1CC[C@H](NC(F)(F)F)CCC[C@@H]1C=O

1: H18-N1-C2-C3 173°; N1-C2-C3-C4 70°; C5-C6-N7-C8 144°; C6-N7-C8-F9 55°; C14-C15-C16-O17 -57° | 0.00
2: H18-N1-C2-C3 67°; N1-C2-C3-C4 170°; C5-C6-N7-C8 76°; C6-N7-C8-F9 178°; C14-C15-C16-O17 173° | 0.03
3: H18-N1-C2-C3 -54°; N1-C2-C3-C4 -61°; C5-C6-N7-C8 142°; C6-N7-C8-F9 -179°; C14-C15-C16-O17 4° | 0.37
4: H18-N1-C2-C3 -168°; N1-C2-C3-C4 -58°; C5-C6-N7-C8 142°; C6-N7-C8-F9 -64°; C14-C15-C16-O17 0° | 1.14
5: H18-N1-C2-C3 -67°; N1-C2-C3-C4 -174°; C5-C6-N7-C8 92°; C6-N7-C8-F9 61°; C14-C15-C16-O17 -13° | 1.39

### NC[C@@H]1CC[C@H](NC(F)(F)F)CCC[C@H]1C=O

1: H18-N1-C2-C3 -173°; N1-C2-C3-C4 171°; C5-C6-N7-C8 140°; C6-N7-C8-F9 175°; C14-C15-C16-O17 76° | 0.00
2: H18-N1-C2-C3 -72°; N1-C2-C3-C4 -68°; C5-C6-N7-C8 62°; C6-N7-C8-F9 -80°; C14-C15-C16-O17 117° | 0.17
3: H18-N1-C2-C3 -71°; N1-C2-C3-C4 -67°; C5-C6-N7-C8 145°; C6-N7-C8-F9 56°; C14-C15-C16-O17 117° | 0.43
4: H18-N1-C2-C3 168°; N1-C2-C3-C4 -71°; C5-C6-N7-C8 150°; C6-N7-C8-F9 -171°; C14-C15-C16-O17 107° | 1.22
5: H18-N1-C2-C3 -53°; N1-C2-C3-C4 67°; C5-C6-N7-C8 107°; C6-N7-C8-F9 -61°; C14-C15-C16-O17 -116° | 1.29